## Bond strengths, calculated (gas phase, 298.15 K, machine-learned potential, ±0.02 eV)

### COCSCC=O

bond  radicals formed                      bond dissociation enthalpy (eV)
C-S   COC[S] + [CH2]C=O                    2.915
C-S   [CH2]OC + O=CC[S]                    3.161
C-C   [CH2]SCOC + formyl radical ([CH]=O)  3.329
C-O   methoxy radical (C[O]) + [CH2]SCC=O  3.470
C-O   methyl radical ([CH3]) + [O]CSCC=O   3.622
C-H   COCS[CH]C=O + hydrogen atom ([H])    3.695
C-H   COCSC[C]=O + hydrogen atom ([H])     3.889
C-H   CO[CH]SCC=O + hydrogen atom ([H])    4.045
C-H   [CH2]OCSCC=O + hydrogen atom ([H])   4.281

### Clc1cccc(CCBr)c1

bond  radicals formed                            bond dissociation enthalpy (eV)
C-Br  [CH2]Cc1cccc(Cl)c1 + bromine atom ([Br])   3.099
C-C   [CH2]c1cccc(Cl)c1 + [CH2]Br                3.375
C-H   Clc1cccc([CH]CBr)c1 + hydrogen atom ([H])  3.774
C-Cl  chlorine atom ([Cl]) + BrCCc1c[c]ccc1      4.198
C-H   Clc1cccc(C[CH]Br)c1 + hydrogen atom ([H])  4.304
C-C   Clc1c[c]ccc1 + [CH2]CBr                    4.375
C-H   Clc1c[c]cc(CCBr)c1 + hydrogen atom ([H])   4.898
C-H   Clc1cc[c]c(CCBr)c1 + hydrogen atom ([H])   4.920
C-H   Clc1[c]c(CCBr)ccc1 + hydrogen atom ([H])   4.964
C-H   Clc1[c]ccc(CCBr)c1 + hydrogen atom ([H])   4.979

### CC(=O)C1(NN)CCC2CCCCNC2N1

bond  radicals formed                                      bond dissociation enthalpy (eV)
C-N   CC(=O)[C]1CCC2CCCCNC2N1 + [NH]N                      2.120
N-N   CC(=O)C1([NH])CCC2CCCCNC2N1 + amino radical ([NH2])  2.920
C-C   acetyl radical (C[C]=O) + NN[C]1CCC2CCCCNC2N1        3.447
N-H   CC(=O)C1([N]N)CCC2CCCCNC2N1 + hydrogen atom ([H])    3.479
N-H   CC(=O)C1(N[NH])CCC2CCCCNC2N1 + hydrogen atom ([H])   3.623
C-C   methyl radical ([CH3]) + NNC1([C]=O)CCC2CCCCNC2N1    3.737
C-H   CC(=O)C1(NN)CCC2CCCCN[C]2N1 + hydrogen atom ([H])    3.938
N-H   CC(=O)C1(NN)CCC2CCCC[N]C2N1 + hydrogen atom ([H])    4.111
C-H   CC(=O)C1(NN)CCC2[CH]CCCNC2N1 + hydrogen atom ([H])   4.145
C-H   CC(=O)C1(NN)CC[C]2CCCCNC2N1 + hydrogen atom ([H])    4.167
C-H   CC(=O)C1(NN)CCC2CCC[CH]NC2N1 + hydrogen atom ([H])   4.179
C-H   [CH2]C(=O)C1(NN)CCC2CCCCNC2N1 + hydrogen atom ([H])  4.181
C-H   CC(=O)C1(NN)CCC2CC[CH]CNC2N1 + hydrogen atom ([H])   4.189
C-H   CC(=O)C1(NN)CCC2C[CH]CCNC2N1 + hydrogen atom ([H])   4.215
N-H   CC(=O)C1(NN)CCC2CCCCNC2[N]1 + hydrogen atom ([H])    4.270
C-H   CC(=O)C1(NN)[CH]CC2CCCCNC2N1 + hydrogen atom ([H])   4.288
C-H   CC(=O)C1(NN)C[CH]C2CCCCNC2N1 + hydrogen atom ([H])   4.312

### COCSCOC

bond  radicals formed                     bond dissociation enthalpy (eV)
C-S   [CH2]OC + COC[S]                    3.138
C-O   methoxy radical (C[O]) + [CH2]SCOC  3.479
C-O   methyl radical ([CH3]) + COCSC[O]   3.610
C-H   CO[CH]SCOC + hydrogen atom ([H])    4.121
C-H   [CH2]OCSCOC + hydrogen atom ([H])   4.287

### COCCCCCN(C)C

bond  radicals formed                          bond dissociation enthalpy (eV)
C-N   C[N]CCCCCOC + methyl radical ([CH3])     3.381
C-N   [CH2]CCCCOC + C[N]C                      3.432
C-C   [CH2]CCCOC + [CH2]N(C)C                  3.500
C-O   methyl radical ([CH3]) + CN(C)CCCCC[O]   3.614
C-O   methoxy radical (C[O]) + [CH2]CCCCN(C)C  3.730
C-C   [CH2]OC + [CH2]CCCN(C)C                  3.749
C-C   [CH2]CCOC + [CH2]CN(C)C                  3.851
C-C   [CH2]COC + [CH2]CCN(C)C                  3.890
C-H   COCCCC[CH]N(C)C + hydrogen atom ([H])    4.002
C-H   [CH2]N(C)CCCCCOC + hydrogen atom ([H])   4.026
C-H   CO[CH]CCCCN(C)C + hydrogen atom ([H])    4.129
C-H   [CH2]OCCCCCN(C)C + hydrogen atom ([H])   4.160
C-H   COCCC[CH]CN(C)C + hydrogen atom ([H])    4.269
C-H   COCC[CH]CCN(C)C + hydrogen atom ([H])    4.298
C-H   COC[CH]CCCN(C)C + hydrogen atom ([H])    4.335